Calculated enthalpies of homolysis (gas phase, 298.15 K, from a machine-learned potential, ±0.02 eV):

Cc1cscc1C

| bond | radicals formed | enthalpy of homolysis (eV) |
| --- | --- | --- |
| C-H | Cc1[c]scc1C + [H] | 5.096 |
| C-C | [CH3] + Cc1[c]csc1 | 4.605 |
| C-H | [CH2]c1cscc1C + [H] | 3.890 |

CC(C)C=CO[Si](C)(C)C

| bond | radicals formed | enthalpy of homolysis (eV) |
| --- | --- | --- |
| C-O | [CH]=CC(C)C + C[Si](C)(C)[O] | 4.779 |
| C-H | CC(C)[C]=CO[Si](C)(C)C + [H] | 4.764 |
| C-H | CC(C)C=[C]O[Si](C)(C)C + [H] | 4.630 |
| C-H | [CH2]C(C)C=CO[Si](C)(C)C + [H] | 4.438 |
| C-H | [CH2][Si](C)(C)OC=CC(C)C + [H] | 4.394 |
| C-C | C[CH]C + [CH]=CO[Si](C)(C)C | 4.338 |
| O-Si | CC(C)C=C[O] + C[Si](C)C | 4.202 |
| C-Si | CC(C)C=CO[Si](C)C + [CH3] | 4.092 |
| C-H | C[C](C)C=CO[Si](C)(C)C + [H] | 3.601 |
| C-C | [CH3] + C[CH]C=CO[Si](C)(C)C | 3.206 |

CCCl

| bond | radicals formed | enthalpy of homolysis (eV) |
| --- | --- | --- |
| C-H | [CH2]CCl + [H] | 4.402 |
| C-H | C[CH]Cl + [H] | 4.223 |
| C-C | [CH3] + [CH2]Cl | 3.866 |
| C-Cl | [CH2]C + [Cl] | 3.671 |

CN(C)c1ccc2ccc(N)nc2c1

| bond | radicals formed | enthalpy of homolysis (eV) |
| --- | --- | --- |
| C-H | CN(C)c1[c]c2nc(N)ccc2cc1 + [H] | 4.934 |
| C-H | CN(C)c1ccc2c[c]c(N)nc2c1 + [H] | 4.897 |
| C-H | CN(C)c1c[c]c2ccc(N)nc2c1 + [H] | 4.872 |
| C-H | CN(C)c1ccc2[c]cc(N)nc2c1 + [H] | 4.869 |
| C-H | CN(C)c1[c]cc2ccc(N)nc2c1 + [H] | 4.825 |
| C-N | CN(C)c1ccc2cc[c]nc2c1 + [NH2] | 4.526 |
| N-H | CN(C)c1ccc2ccc([NH])nc2c1 + [H] | 4.122 |
| C-N | C[N]C + Nc1ccc2cc[c]cc2n1 | 4.121 |
| C-H | [CH2]N(C)c1ccc2ccc(N)nc2c1 + [H] | 3.896 |
| C-N | [CH3] + C[N]c1ccc2ccc(N)nc2c1 | 3.016 |

CCc1ccc2cccc(C)c2c1

| bond | radicals formed | enthalpy of homolysis (eV) |
| --- | --- | --- |
| C-H | CCc1ccc2[c]ccc(C)c2c1 + [H] | 4.907 |
| C-H | CCc1c[c]c2cccc(C)c2c1 + [H] | 4.889 |
| C-H | CCc1ccc2c[c]cc(C)c2c1 + [H] | 4.885 |
| C-H | CCc1ccc2cc[c]c(C)c2c1 + [H] | 4.880 |
| C-H | CCc1[c]cc2cccc(C)c2c1 + [H] | 4.878 |
| C-H | CCc1[c]c2c(C)cccc2cc1 + [H] | 4.861 |
| C-C | CCc1ccc2ccc[c]c2c1 + [CH3] | 4.489 |
| C-C | [CH2]C + Cc1cccc2cc[c]cc12 | 4.439 |
| C-H | [CH2]Cc1ccc2cccc(C)c2c1 + [H] | 4.403 |
| C-H | [CH2]c1cccc2ccc(CC)cc12 + [H] | 3.850 |
| C-H | C[CH]c1ccc2cccc(C)c2c1 + [H] | 3.739 |
| C-C | [CH3] + [CH2]c1ccc2cccc(C)c2c1 | 3.318 |

Clc1nc2ccc(-c3ccccc3)cc2[nH]1

| bond | radicals formed | enthalpy of homolysis (eV) |
| --- | --- | --- |
| C-C | Clc1nc2cc[c]cc2[nH]1 + [c]1ccccc1 | 5.133 |
| C-H | Clc1nc2[c]cc(-c3ccccc3)cc2[nH]1 + [H] | 4.976 |
| C-H | Clc1nc2ccc(-c3ccccc3)[c]c2[nH]1 + [H] | 4.935 |
| C-H | Clc1nc2ccc(-c3cc[c]cc3)cc2[nH]1 + [H] | 4.900 |
| C-H | Clc1nc2c[c]c(-c3ccccc3)cc2[nH]1 + [H] | 4.899 |
| C-H | Clc1nc2ccc(-c3c[c]ccc3)cc2[nH]1 + [H] | 4.882 |
| C-H | Clc1nc2ccc(-c3[c]cccc3)cc2[nH]1 + [H] | 4.870 |
| C-Cl | [Cl] + [c]1nc2ccc(-c3ccccc3)cc2[nH]1 | 4.278 |
| N-H | ClC1=Nc2ccc(-c3ccccc3)cc2[N]1 + [H] | 4.140 |

CCOc1cnccn1

| bond | radicals formed | enthalpy of homolysis (eV) |
| --- | --- | --- |
| C-H | CCOc1cn[c]cn1 + [H] | 4.758 |
| C-H | CCOc1cnc[c]n1 + [H] | 4.687 |
| C-H | CCOc1[c]nccn1 + [H] | 4.661 |
| C-O | CC[O] + [c]1cnccn1 | 4.525 |
| C-H | [CH2]COc1cnccn1 + [H] | 4.456 |
| C-H | C[CH]Oc1cnccn1 + [H] | 4.219 |
| C-C | [CH3] + [CH2]Oc1cnccn1 | 3.893 |
| C-O | [CH2]C + [O]c1cnccn1 | 3.273 |

[SiH3]CC=Cc1ccncc1

| bond | radicals formed | enthalpy of homolysis (eV) |
| --- | --- | --- |
| C-C | [CH]=CC[SiH3] + [c]1ccncc1 | 5.060 |
| C-H | [SiH3]CC=Cc1[c]cncc1 + [H] | 4.878 |
| C-H | [SiH3]CC=Cc1c[c]ncc1 + [H] | 4.652 |
| C-H | [SiH3]C[C]=Cc1ccncc1 + [H] | 4.637 |
| C-H | [SiH3]CC=[C]c1ccncc1 + [H] | 4.553 |
| C-C | [CH2][SiH3] + [CH]=Cc1ccncc1 | 4.322 |
| Si-H | [SiH2]CC=Cc1ccncc1 + [H] | 3.988 |
| C-H | [SiH3][CH]C=Cc1ccncc1 + [H] | 3.533 |
| C-Si | [SiH3] + [CH2]C=Cc1ccncc1 | 2.958 |